# Electron affinities of radicals, calculated (gas phase, 298.15 K, from a machine-learned potential, ±0.5 kcal/mol)

radical: anion; electron affinity (kcal/mol)
- O=C1[CH]CC1Cc1ccccc1: O=C1[CH-]CC1Cc1ccccc1; 46.2
- O=C1CC[C]1Cc1ccccc1: O=C1CC[C-]1Cc1ccccc1; 42.9
- O=C1[CH]CC1Cl: O=C1[CH-]CC1Cl; 53.1
- O=C1CC[C]1Cl: O=C1CC[C-]1Cl; 47.4
- O=C1[CH]CC1F: O=C1[CH-]CC1F; 50.4
- O=C1CC[C]1F: O=C1CC[C-]1F; 41.8
- O=C1[CH]CC1O: O=C1[CH-]CC1O; 48.3
- O=C1CC[C]1O: O=C1CC[C-]1O; 31.4
- O=C1[CH]CC1OC(F)(F)F: O=C1[CH-]CC1OC(F)(F)F; 56.2
- O=C1CC[C]1OC(F)(F)F: O=C1CC[C-]1OC(F)(F)F; 50.4
- O=C1[CH]CC1Oc1ccccc1: O=C1[CH-]CC1Oc1ccccc1; 53.5
- O=C1CC[C]1Oc1ccccc1: O=C1CC[C-]1Oc1ccccc1; 42.7
- O=C1[CH]CC1[SiH3]: O=C1[CH-]CC1[SiH3]; 46.8
- O=C1CC[C]1[SiH3]: O=C1CC[C-]1[SiH3]; 52.3
- O=C1[CH]CC1c1ccc(C(F)(F)F)cc1: O=C1[CH-]CC1c1ccc(C(F)(F)F)cc1; 53.8
- O=C1CC[C]1c1ccc(C(F)(F)F)cc1: O=C1CC[C-]1c1ccc(C(F)(F)F)cc1; 57.2